**Effects of one substituent, computed (isolated molecules, 298.15 K, ±0.02 eV)**

Bond dissociation enthalpy

substituent: molecule, product, bond dissociation enthalpy (eV)
hydroxy: OCCCCCBr, [CH2]CO + [CH2]CCBr, 3.886
amino: NCCCCCBr, [CH2]CN + [CH2]CCBr, 3.871
methylsulfonyl: CS(=O)(=O)CCCCCBr, [CH2]CS(C)(=O)=O + [CH2]CCBr, 3.846
vinyl: C=CCCCCCBr, [CH2]CC=C + [CH2]CCBr, 3.880
benzyl: BrCCCCCCc1ccccc1, [CH2]CCBr + [CH2]CCc1ccccc1, 3.893

Proton affinity

substituent: molecule, product, proton affinity (eV)
chloro: Clc1ccc(-c2ccccc2)nn1, Clc1ccc(-c2ccccc2)[nH+]n1, 9.639
dimethylamino: CN(C)c1ccc(-c2ccccc2)nn1, CN(C)c1ccc(-c2ccccc2)[nH+]n1, 10.300
mercapto: Sc1ccc(-c2ccccc2)nn1, Sc1ccc(-c2ccccc2)[nH+]n1, 9.823
formyl: O=Cc1ccc(-c2ccccc2)nn1, O=Cc1ccc(-c2ccccc2)[nH+]n1, 9.580
H: c1ccc(-c2cccnn2)cc1, c1ccc(-c2cccn[nH+]2)cc1, 9.835

acetoxy: CC(=O)Oc1ccc2ccc(Br)cc2n1, CC(=O)Oc1ccc2ccc(Br)cc2[nH+]1, 9.853
bromo: Brc1ccc2ccc(Br)nc2c1, Brc1ccc2ccc(Br)[nH+]c2c1, 9.506
fluoro: Fc1ccc2ccc(Br)cc2n1, Fc1ccc2ccc(Br)cc2[nH+]1, 9.301
vinyl: C=Cc1ccc2ccc(Br)cc2n1, C=Cc1ccc2ccc(Br)cc2[nH+]1, 9.876
carboxy: O=C(O)c1ccc2ccc(Br)cc2n1, O=C(O)c1ccc2ccc(Br)cc2[nH+]1, 9.584